A distorted molecule, calculated positions (Å) and forces (kJ/mol/Å, ±0.9). Atoms in the order of the SMILES, hydrogens last

O=C(O)[C@@H]1CC[C@@H](Cl)CC1

Energy above the relaxed shape: 15.2 kJ/mol

21
positions, forces
O 0.658 3.026 0.048 -0.5 -1.3 -0.1
C 0.240 2.222 -0.744 1.5 1.7 1.4
O 0.179 2.479 -2.069 -0.1 0.1 -0.6
C -0.240 0.831 -0.425 0.5 1.4 -1.4
C -0.479 0.659 1.069 -11.9 -1.3 -5.3
C -0.928 -0.764 1.390 -192.3 -39.6 -100.1
C 0.097 -1.762 0.887 -12.5 -3.7 -5.8
Cl -0.446 -3.433 1.253 1.3 0.5 0.2
C 0.333 -1.615 -0.603 -0.6 -0.7 -3.7
C 0.783 -0.194 -0.933 1.9 -1.5 1.7
H 0.531 3.371 -2.187 -0.9 -0.9 0.2
H -1.173 0.676 -0.973 0.2 -0.2 1.3
H -1.225 1.375 1.416 1.4 -0.9 -0.5
H 0.445 0.893 1.602 1.8 -1.8 1.8
H -1.071 -0.886 2.463 -8.6 -2.6 -2.8
H -1.981 -0.998 0.859 218.9 47.7 110.4
H 1.035 -1.640 1.429 -0.5 1.7 1.6
H 1.077 -2.338 -0.937 0.7 0.4 0.8
H -0.599 -1.841 -1.128 1.1 0.1 1.8
H 1.748 0.006 -0.458 -1.0 0.2 -0.5
H 0.921 -0.086 -2.008 -0.2 0.3 -0.2